Conformers, computed (isolated molecules, atoms numbered as in the SMILES, hydrogens last, from a machine-learned potential, ±0.4 kJ/mol)

**C#C[C@H](F)CBr**

conformer	shape	ΔE (kJ/mol)
1	C2-C3-C5-Br6 -68°	0.0
2	C2-C3-C5-Br6 -175°	0.2
3	C2-C3-C5-Br6 60°	4.0

**C#C[C@H](F)CC**

conformer	shape	ΔE (kJ/mol)
1	C2-C3-C5-C6 -178°	0.0
2	C2-C3-C5-C6 -65°	0.0